Conformers, calculated (isolated molecules, atoms numbered as in the SMILES, hydrogens last, from a machine-learned potential, ±0.1 kcal/mol)

CC(=O)NCC(=O)O[C@H](C)CCCO:

| conformer | shape | relative energy (kcal/mol) |
| --- | --- | --- |
| 1 | C1-C2-N4-C5 170°; C2-N4-C5-C6 -66°; N4-C5-C6-O7 -28°; C5-C6-O8-C9 -174°; C6-O8-C9-C10 -135°; hydrogen bond O14-H···O3 1.99 Å | 0.00 |
| 2 | C1-C2-N4-C5 176°; C2-N4-C5-C6 -170°; N4-C5-C6-O7 0°; C5-C6-O8-C9 -180°; C6-O8-C9-C10 -82° | 2.16 |
| 3 | C1-C2-N4-C5 -179°; C2-N4-C5-C6 177°; N4-C5-C6-O7 -2°; C5-C6-O8-C9 179°; C6-O8-C9-C10 -83° | 2.80 |
| 4 | C1-C2-N4-C5 177°; C2-N4-C5-C6 -172°; N4-C5-C6-O7 0°; C5-C6-O8-C9 180°; C6-O8-C9-C10 -83° | 2.95 |
| 5 | C1-C2-N4-C5 -178°; C2-N4-C5-C6 177°; N4-C5-C6-O7 -1°; C5-C6-O8-C9 179°; C6-O8-C9-C10 -81° | 3.09 |

CC(=O)NCC(=O)O[C@H](C)Cc1ccccc1:

| conformer | shape | relative energy (kcal/mol) |
| --- | --- | --- |
| 1 | C1-C2-N4-C5 180°; C2-N4-C5-C6 179°; N4-C5-C6-O7 2°; C5-C6-O8-C9 -179°; C6-O8-C9-C10 -156° | 0.00 |
| 2 | C1-C2-N4-C5 176°; C2-N4-C5-C6 -171°; N4-C5-C6-O7 0°; C5-C6-O8-C9 -179°; C6-O8-C9-C10 -157° | 0.03 |
| 3 | C1-C2-N4-C5 -178°; C2-N4-C5-C6 173°; N4-C5-C6-O7 0°; C5-C6-O8-C9 -175°; C6-O8-C9-C10 -104° | 0.28 |
| 4 | C1-C2-N4-C5 170°; C2-N4-C5-C6 -99°; N4-C5-C6-O7 -159°; C5-C6-O8-C9 -173°; C6-O8-C9-C10 -89° | 1.19 |

CC(=O)NCC(=O)O[C@H](C)Cc1cccs1:

| conformer | shape | relative energy (kcal/mol) |
| --- | --- | --- |
| 1 | C1-C2-N4-C5 169°; C2-N4-C5-C6 -110°; N4-C5-C6-O7 -20°; C5-C6-O8-C9 -170°; C6-O8-C9-C10 -142° | 0.00 |
| 2 | C1-C2-N4-C5 -177°; C2-N4-C5-C6 173°; N4-C5-C6-O7 1°; C5-C6-O8-C9 -177°; C6-O8-C9-C10 -88° | 0.44 |
| 3 | C1-C2-N4-C5 178°; C2-N4-C5-C6 -178°; N4-C5-C6-O7 0°; C5-C6-O8-C9 -180°; C6-O8-C9-C10 -156° | 0.48 |
| 4 | C1-C2-N4-C5 -168°; C2-N4-C5-C6 75°; N4-C5-C6-O7 -165°; C5-C6-O8-C9 178°; C6-O8-C9-C10 -152° | 0.62 |
| 5 | C1-C2-N4-C5 -167°; C2-N4-C5-C6 91°; N4-C5-C6-O7 7°; C5-C6-O8-C9 -179°; C6-O8-C9-C10 -156° | 1.34 |

CC(=O)NC[C@H](C)OC(=O)CC(C)(C)C:

| conformer | shape | relative energy (kcal/mol) |
| --- | --- | --- |
| 1 | C1-C2-N4-C5 -172°; C2-N4-C5-C6 86°; N4-C5-C6-C7 -180°; C5-C6-O8-C9 -155°; C6-O8-C9-O10 -3° | 0.00 |
| 2 | C1-C2-N4-C5 -173°; C2-N4-C5-C6 93°; N4-C5-C6-C7 -179°; C5-C6-O8-C9 -158°; C6-O8-C9-O10 1° | 0.71 |
| 3 | C1-C2-N4-C5 -176°; C2-N4-C5-C6 88°; N4-C5-C6-C7 -177°; C5-C6-O8-C9 -157°; C6-O8-C9-O10 1° | 0.74 |
| 4 | C1-C2-N4-C5 -175°; C2-N4-C5-C6 89°; N4-C5-C6-C7 -177°; C5-C6-O8-C9 -158°; C6-O8-C9-O10 0° | 1.16 |
| 5 | C1-C2-N4-C5 -175°; C2-N4-C5-C6 84°; N4-C5-C6-C7 -177°; C5-C6-O8-C9 -156°; C6-O8-C9-O10 1° | 1.18 |

CC(=O)NC[C@H](C)OC(=O)CC=O:

| conformer | shape | relative energy (kcal/mol) |
| --- | --- | --- |
| 1 | C1-C2-N4-C5 179°; C2-N4-C5-C6 91°; N4-C5-C6-C7 62°; C5-C6-O8-C9 -74°; C6-O8-C9-O10 -8° | 0.00 |
| 2 | C1-C2-N4-C5 170°; C2-N4-C5-C6 -86°; N4-C5-C6-C7 -171°; C5-C6-O8-C9 -89°; C6-O8-C9-O10 -6° | 0.64 |
| 3 | C1-C2-N4-C5 173°; C2-N4-C5-C6 -101°; N4-C5-C6-C7 56°; C5-C6-O8-C9 -161°; C6-O8-C9-O10 5° | 2.01 |
| 4 | C1-C2-N4-C5 178°; C2-N4-C5-C6 97°; N4-C5-C6-C7 -74°; C5-C6-O8-C9 -80°; C6-O8-C9-O10 -5° | 2.09 |
| 5 | C1-C2-N4-C5 178°; C2-N4-C5-C6 99°; N4-C5-C6-C7 -70°; C5-C6-O8-C9 -82°; C6-O8-C9-O10 1° | 2.30 |

CC(=O)NC[C@H](C)OC(=O)CCN:

| conformer | shape | relative energy (kcal/mol) |
| --- | --- | --- |
| 1 | C1-C2-N4-C5 -170°; C2-N4-C5-C6 81°; N4-C5-C6-C7 178°; C5-C6-O8-C9 -98°; C6-O8-C9-O10 -8°; hydrogen bond N4-H···N13 2.15 Å | 0.00 |
| 2 | C1-C2-N4-C5 171°; C2-N4-C5-C6 -88°; N4-C5-C6-C7 -168°; C5-C6-O8-C9 -90°; C6-O8-C9-O10 -6° | 2.89 |
| 3 | C1-C2-N4-C5 -8°; C2-N4-C5-C6 -103°; N4-C5-C6-C7 71°; C5-C6-O8-C9 -69°; C6-O8-C9-O10 -8°; hydrogen bond N4-H···N13 2.06 Å | 3.03 |
| 4 | C1-C2-N4-C5 -179°; C2-N4-C5-C6 -102°; N4-C5-C6-C7 67°; C5-C6-O8-C9 -71°; C6-O8-C9-O10 -8° | 3.15 |
| 5 | C1-C2-N4-C5 -171°; C2-N4-C5-C6 87°; N4-C5-C6-C7 -134°; C5-C6-O8-C9 -67°; C6-O8-C9-O10 2°; hydrogen bond N4-H···O10 2.24 Å | 3.31 |